# Reaction thermochemistry (computed, gas phase, 298.15 K, machine-learned potential, ±0.03 eV)

| reaction | type | ΔH (eV) | ΔG (eV) |
| --- | --- | --- | --- |
| CSCc1ccc(C)cc1 + ClCl (chlorine) ⇌ CSCc1ccc(C)c(Cl)c1 + Cl (hydrogen chloride) | chlorination of the aromatic ring | -1.317 | -1.263 |
| CSCc1ccc(C)cc1 + O[N+](=O)[O-] (nitric acid) ⇌ CSCc1ccc(C)c([N+](=O)[O-])c1 + O (water) | nitration of the aromatic ring with nitric acid | -1.258 | -1.155 |
| CSCc1ccc(C)cc1 + ClCl (chlorine) ⇌ CSC(Cl)c1ccc(C)cc1 + Cl (hydrogen chloride) | chlorination of a saturated carbon | -1.230 | -1.202 |
| CSCc1ccc(C)cc1 + C (methane) ⇌ CSC (dimethyl sulfide) + Cc1ccc(C)cc1 | exchange of groups with methane | 0.176 | 0.092 |
| CSCc1ccc(F)cc1 + ClCl (chlorine) ⇌ CSCc1ccc(F)cc1Cl + Cl (hydrogen chloride) | chlorination of the aromatic ring | -1.241 | -1.206 |
| CSCc1ccc(F)cc1 + OO (hydrogen peroxide) ⇌ CS(=O)Cc1ccc(F)cc1 + O (water) | oxidation of the sulfur atom with hydrogen peroxide | -2.291 | -2.212 |
| CSCc1ccc(F)cc1 + ClCl (chlorine) ⇌ CSC(Cl)c1ccc(F)cc1 + Cl (hydrogen chloride) | chlorination of a saturated carbon | -1.222 | -1.195 |
| CSCc1ccc(F)cc1 + ClCl (chlorine) ⇌ CSCc1ccc(F)c(Cl)c1 + Cl (hydrogen chloride) | chlorination of the aromatic ring | -1.160 | -1.132 |
| CSCc1ccco1 + ClCl (chlorine) ⇌ CSC(Cl)c1ccco1 + Cl (hydrogen chloride) | chlorination of a saturated carbon | -1.164 | -1.134 |
| CSCc1ccco1 + O[N+](=O)[O-] (nitric acid) ⇌ CSCc1ccc([N+](=O)[O-])o1 + O (water) | nitration of the aromatic ring with nitric acid | -1.118 | -1.057 |
| CSCc1ccco1 + OO (hydrogen peroxide) ⇌ CS(=O)Cc1ccco1 + O (water) | oxidation of the sulfur atom with hydrogen peroxide | -2.291 | -2.220 |
| CSCc1ccco1 + C (methane) ⇌ CSC (dimethyl sulfide) + Cc1ccco1 (2-methylfuran) | exchange of groups with methane | 0.108 | 0.029 |
| CSCc1cccs1 + C (methane) ⇌ CSC (dimethyl sulfide) + Cc1cccs1 (2-methylthiophene) | exchange of groups with methane | 0.159 | 0.065 |
| CSCc1cccs1 + ClCl (chlorine) ⇌ CSC(Cl)c1cccs1 + Cl (hydrogen chloride) | chlorination of a saturated carbon | -1.190 | -1.148 |
| CSCc1cccs1 + ClCl (chlorine) ⇌ CSCc1ccc(Cl)s1 + Cl (hydrogen chloride) | chlorination of the aromatic ring | -1.107 | -1.090 |
| CSCc1cccs1 + O[N+](=O)[O-] (nitric acid) ⇌ CSCc1sccc1[N+](=O)[O-] + O (water) | nitration of the aromatic ring with nitric acid | -1.227 | -1.148 |
| CSCc1ccncc1 + OO (hydrogen peroxide) ⇌ CS(=O)Cc1ccncc1 + O (water) | oxidation of the sulfur atom with hydrogen peroxide | -2.272 | -2.194 |
| CSCc1ccncc1 + O[N+](=O)[O-] (nitric acid) ⇌ CSCc1ccncc1[N+](=O)[O-] + O (water) | nitration of the aromatic ring with nitric acid | -1.137 | -1.061 |
| CSCc1ccncc1 + ClCl (chlorine) ⇌ CSCc1ccncc1Cl + Cl (hydrogen chloride) | chlorination of the aromatic ring | -1.242 | -1.208 |
| CSCc1ccncc1 + ClCl (chlorine) ⇌ ClCSCc1ccncc1 + Cl (hydrogen chloride) | chlorination of a saturated carbon | -1.222 | -1.176 |
| C[Si](C)(C)CSCCCl + C (methane) ⇌ CCSC[Si](C)(C)C + CCl (chloromethane) | exchange of groups with methane | 0.204 | 0.144 |
| C[Si](C)(C)CSCCCl + OO (hydrogen peroxide) ⇌ C[Si](C)(C)CS(=O)CCCl + O (water) | oxidation of the sulfur atom with hydrogen peroxide | -2.275 | -2.199 |
| C[Si](C)(C)CSCCCl + O (water) ⇌ C[Si](C)(C)CSCCO + Cl (hydrogen chloride) | exchange of chlorine for hydroxyl | 0.197 | 0.238 |
| C[Si](C)(C)CSCCCl ⇌ C=CSC[Si](C)(C)C + Cl (hydrogen chloride) | loss of hydrogen chloride | 0.642 | 0.157 |
| C[Si](C)(C)CSCc1ccc(F)cc1 + O[N+](=O)[O-] (nitric acid) ⇌ C[Si](C)(C)CSCc1ccc(F)c([N+](=O)[O-])c1 + O (water) | nitration of the aromatic ring with nitric acid | -1.025 | -0.953 |
| C[Si](C)(C)CSCc1ccc(F)cc1 + C (methane) ⇌ CSC[Si](C)(C)C + Cc1ccc(F)cc1 | exchange of groups with methane | 0.196 | 0.021 |
| C[Si](C)(C)CSCc1ccc(F)cc1 + ClCl (chlorine) ⇌ C[Si](C)(C)C(Cl)SCc1ccc(F)cc1 + Cl (hydrogen chloride) | chlorination of a saturated carbon | -1.315 | -1.275 |
| C[Si](C)(C)CSCc1ccc(F)cc1 + ClCl (chlorine) ⇌ C[Si](C)(CCl)CSCc1ccc(F)cc1 + Cl (hydrogen chloride) | chlorination of a saturated carbon | -1.107 | -1.081 |
| C[Si](C)(C)CSCc1cccs1 + C (methane) ⇌ CSC[Si](C)(C)C + Cc1cccs1 (2-methylthiophene) | exchange of groups with methane | 0.190 | 0.032 |
| C[Si](C)(C)CSCc1cccs1 + ClCl (chlorine) ⇌ C[Si](C)(C)CSCc1ccc(Cl)s1 + Cl (hydrogen chloride) | chlorination of the aromatic ring | -1.111 | -1.086 |
| C[Si](C)(C)CSCc1cccs1 + ClCl (chlorine) ⇌ C[Si](C)(C)CSCc1sccc1Cl + Cl (hydrogen chloride) | chlorination of the aromatic ring | -1.239 | -1.207 |
| C[Si](C)(C)CSCc1cccs1 + OO (hydrogen peroxide) ⇌ C[Si](C)(C)CS(=O)Cc1cccs1 + O (water) | oxidation of the sulfur atom with hydrogen peroxide | -2.288 | -2.190 |